# Bond dissociation enthalpies (computed, isolated molecules, 298.15 K, from a machine-learned potential, ±2 kJ/mol)

## CN(C)c1cc(C2CC2)no1

bond: radicals formed; bond dissociation enthalpy (kJ/mol)
C-N: [CH3] (methyl radical) + C[N]c1cc(C2CC2)no1; 286.1
C-N: C[N]C + [c]1cc(C2CC2)no1; 439.9
C-C: CN(C)c1c[c]no1 + [CH]1CC1; 492.3
C-H: [CH2]N(C)c1cc(C2CC2)no1 + [H] (hydrogen atom); 388.2
C-H: CN(C)c1[c]c(C2CC2)no1 + [H] (hydrogen atom); 505.1
C-H: CN(C)c1cc([C]2CC2)no1 + [H] (hydrogen atom); 427.7
C-H: CN(C)c1cc(C2[CH]C2)no1 + [H] (hydrogen atom); 455.0

## CCc1ccc2c(S)c[nH]c2c1

C-C: [CH3] (methyl radical) + [CH2]c1ccc2c(S)c[nH]c2c1; 321.0
C-C: [CH2]C (ethyl radical) + Sc1c[nH]c2c[c]ccc12; 428.0
C-S: CCc1ccc2[c]c[nH]c2c1 + [SH] (sulfanyl radical); 399.4
C-H: [CH2]Cc1ccc2c(S)c[nH]c2c1 + [H] (hydrogen atom); 424.8
C-H: C[CH]c1ccc2c(S)c[nH]c2c1 + [H] (hydrogen atom); 364.1
C-H: CCc1[c]cc2c(S)c[nH]c2c1 + [H] (hydrogen atom); 472.3
C-H: CCc1c[c]c2c(S)c[nH]c2c1 + [H] (hydrogen atom); 476.2
S-H: CCc1ccc2c([S])c[nH]c2c1 + [H] (hydrogen atom); 311.9
C-H: CCc1ccc2c(S)[c][nH]c2c1 + [H] (hydrogen atom); 501.0
N-H: CCc1ccc2c(c1)[N]C=C2S + [H] (hydrogen atom); 361.3
C-H: CCc1[c]c2[nH]cc(S)c2cc1 + [H] (hydrogen atom); 474.7

## CP(C)CSSCC1CC1

C-P: [CH3] (methyl radical) + C[P]CSSCC1CC1; 310.0
C-P: C[P]C + [CH2]SSCC1CC1; 284.4
C-S: [CH2]P(C)C + [S]SCC1CC1; 227.9
S-S: CP(C)C[S] + [S]CC1CC1; 271.8
C-S: CP(C)CS[S] + [CH2]C1CC1; 236.2
C-C: [CH2]SSCP(C)C + [CH]1CC1; 391.6
C-H: [CH2]P(C)CSSCC1CC1 + [H] (hydrogen atom); 412.5
C-H: CP(C)[CH]SSCC1CC1 + [H] (hydrogen atom); 377.0
C-H: CP(C)CSS[CH]C1CC1 + [H] (hydrogen atom); 390.6
C-H: CP(C)CSSC[C]1CC1 + [H] (hydrogen atom); 448.0
C-H: CP(C)CSSCC1[CH]C1 + [H] (hydrogen atom); 454.8

## NC(=S)CBr

C-N: [NH2] (amino radical) + S=[C]CBr; 423.9
C-C: N[C]=S + [CH2]Br; 353.2
C-Br: [CH2]C(N)=S + [Br] (bromine atom); 254.5
N-H: [NH]C(=S)CBr + [H] (hydrogen atom); 413.9
C-H: NC(=S)[CH]Br + [H] (hydrogen atom); 367.1

## C=CCC(=C)C1CC1

C-C: [CH]=C (vinyl radical) + [CH2]C(=C)C1CC1; 366.1
C-C: [CH2]C=C (allyl radical) + C=[C]C1CC1; 345.5
C-C: C=[C]CC=C + [CH]1CC1; 451.7
C-H: [CH]=CCC(=C)C1CC1 + [H] (hydrogen atom); 464.1
C-H: C=[C]CC(=C)C1CC1 + [H] (hydrogen atom); 452.3
C-H: C=C[CH]C(=C)C1CC1 + [H] (hydrogen atom); 330.0
C-H: [CH]=C(CC=C)C1CC1 + [H] (hydrogen atom); 467.6
C-H: C=CCC(=C)[C]1CC1 + [H] (hydrogen atom); 400.0
C-H: C=CCC(=C)C1[CH]C1 + [H] (hydrogen atom); 453.0

## C#CCC#CCCN

C-C: [C]#C + [CH2]C#CCCN; 464.0
C-C: C#C[CH2] + [C]#CCCN; 461.8
C-C: [C]#CCC#C + [CH2]CN; 528.9
C-C: C#CCC#C[CH2] + [CH2]N; 302.8
C-N: C#CCC#CC[CH2] + [NH2] (amino radical); 366.2
C-H: [C]#CCC#CCCN + [H] (hydrogen atom); 558.8
C-H: C#C[CH]C#CCCN + [H] (hydrogen atom); 336.2
C-H: C#CCC#C[CH]CN + [H] (hydrogen atom); 374.6
C-H: C#CCC#CC[CH]N + [H] (hydrogen atom); 387.1
N-H: C#CCC#CCC[NH] + [H] (hydrogen atom); 420.2

## CN1CC(N(C)C)CC1=O

C-N: [CH3] (methyl radical) + CN(C)C1C[N]C(=O)C1; 393.1
C-N: CN1C[CH]CC1=O + C[N]C; 328.0
C-N: C[N]C1CC(=O)N(C)C1 + [CH3] (methyl radical); 329.6
C-H: [CH2]N1CC(N(C)C)CC1=O + [H] (hydrogen atom); 389.6
C-H: CN1[CH]C(N(C)C)CC1=O + [H] (hydrogen atom); 390.0
C-H: CN(C)[C]1CC(=O)N(C)C1 + [H] (hydrogen atom); 381.6
C-H: [CH2]N(C)C1CC(=O)N(C)C1 + [H] (hydrogen atom); 391.1
C-H: CN1CC(N(C)C)[CH]C1=O + [H] (hydrogen atom); 405.3